**Calculated bond dissociation enthalpy by substituent (gas phase, 298.15 K, ±0.6 kcal/mol)**

| substituent | molecule | product | bond dissociation enthalpy (kcal/mol) |
| --- | --- | --- | --- |
| dimethylamino | CN(C)c1cccc2ccc(F)cc12 | CN(C)c1c[c]cc2ccc(F)cc12 + [H] | 112.4 |
| methoxy | COc1cccc2ccc(F)cc12 | COc1c[c]cc2ccc(F)cc12 + [H] | 112.7 |
| tert-butyl | CC(C)(C)c1cccc2ccc(F)cc12 | CC(C)(C)c1c[c]cc2ccc(F)cc12 + [H] | 112.7 |
| isopropyl | CC(C)c1cccc2ccc(F)cc12 | CC(C)c1c[c]cc2ccc(F)cc12 + [H] | 112.7 |
| amino | Nc1cccc2ccc(F)cc12 | Nc1c[c]cc2ccc(F)cc12 + [H] | 112.8 |
| cyclopropyl | Fc1ccc2cccc(C3CC3)c2c1 | Fc1ccc2c[c]cc(C3CC3)c2c1 + [H] | 112.8 |
| ethyl | CCc1cccc2ccc(F)cc12 | CCc1c[c]cc2ccc(F)cc12 + [H] | 112.8 |
| methyl | Cc1cccc2ccc(F)cc12 | Cc1c[c]cc2ccc(F)cc12 + [H] | 112.9 |
| vinyl | C=Cc1cccc2ccc(F)cc12 | C=Cc1c[c]cc2ccc(F)cc12 + [H] | 112.9 |
| phenyl | Fc1ccc2cccc(-c3ccccc3)c2c1 | Fc1ccc2c[c]cc(-c3ccccc3)c2c1 + [H] | 112.9 |
| acetamido | CC(=O)Nc1cccc2ccc(F)cc12 | CC(=O)Nc1c[c]cc2ccc(F)cc12 + [H] | 112.9 |
| benzyl | Fc1ccc2cccc(Cc3ccccc3)c2c1 | Fc1ccc2c[c]cc(Cc3ccccc3)c2c1 + [H] | 112.9 |
| aminomethyl | NCc1cccc2ccc(F)cc12 | NCc1c[c]cc2ccc(F)cc12 + [H] | 113.0 |
| methylthio | CSc1cccc2ccc(F)cc12 | CSc1c[c]cc2ccc(F)cc12 + [H] | 113.0 |
| hydroxy | Oc1cccc2ccc(F)cc12 | Oc1c[c]cc2ccc(F)cc12 + [H] | 113.0 |
| H | Fc1ccc2ccccc2c1 | Fc1ccc2c[c]ccc2c1 + [H] | 113.0 |
| hydroxymethyl | OCc1cccc2ccc(F)cc12 | OCc1c[c]cc2ccc(F)cc12 + [H] | 113.1 |
| mercapto | Fc1ccc2cccc(S)c2c1 | Fc1ccc2c[c]cc(S)c2c1 + [H] | 113.1 |
| bromo | Fc1ccc2cccc(Br)c2c1 | Fc1ccc2c[c]cc(Br)c2c1 + [H] | 113.2 |
| carbamoyl | NC(=O)c1cccc2ccc(F)cc12 | NC(=O)c1c[c]cc2ccc(F)cc12 + [H] | 113.3 |
| ethynyl | C#Cc1cccc2ccc(F)cc12 | C#Cc1c[c]cc2ccc(F)cc12 + [H] | 113.3 |
| chloro | Fc1ccc2cccc(Cl)c2c1 | Fc1ccc2c[c]cc(Cl)c2c1 + [H] | 113.3 |
| acetoxy | CC(=O)Oc1cccc2ccc(F)cc12 | CC(=O)Oc1c[c]cc2ccc(F)cc12 + [H] | 113.3 |
| acetyl | CC(=O)c1cccc2ccc(F)cc12 | CC(=O)c1c[c]cc2ccc(F)cc12 + [H] | 113.3 |
| fluoro | Fc1ccc2cccc(F)c2c1 | Fc1ccc2c[c]cc(F)c2c1 + [H] | 113.4 |
| methoxycarbonyl | COC(=O)c1cccc2ccc(F)cc12 | COC(=O)c1c[c]cc2ccc(F)cc12 + [H] | 113.4 |
| carboxy | O=C(O)c1cccc2ccc(F)cc12 | O=C(O)c1c[c]cc2ccc(F)cc12 + [H] | 113.5 |
| formyl | O=Cc1cccc2ccc(F)cc12 | O=Cc1c[c]cc2ccc(F)cc12 + [H] | 113.5 |
| methylsulfonyl | CS(=O)(=O)c1cccc2ccc(F)cc12 | CS(=O)(=O)c1c[c]cc2ccc(F)cc12 + [H] | 113.7 |
| trifluoromethyl | Fc1ccc2cccc(C(F)(F)F)c2c1 | Fc1ccc2c[c]cc(C(F)(F)F)c2c1 + [H] | 113.7 |
| cyano | N#Cc1cccc2ccc(F)cc12 | N#Cc1c[c]cc2ccc(F)cc12 + [H] | 113.8 |
| nitro | O=[N+]([O-])c1cccc2ccc(F)cc12 | O=[N+]([O-])c1c[c]cc2ccc(F)cc12 + [H] | 114.0 |

| substituent | molecule | product | bond dissociation enthalpy (kcal/mol) |
| --- | --- | --- | --- |
| tert-butyl | CCc1nc2ccc(C(C)(C)C)cc2[nH]1 | CCc1nc2ccc(C(C)(C)C)[c]c2[nH]1 + [H] | 112.0 |
| dimethylamino | CCc1nc2ccc(N(C)C)cc2[nH]1 | CCc1nc2ccc(N(C)C)[c]c2[nH]1 + [H] | 112.2 |
| carbamoyl | CCc1nc2ccc(C(N)=O)cc2[nH]1 | CCc1nc2ccc(C(N)=O)[c]c2[nH]1 + [H] | 112.5 |
| isopropyl | CCc1nc2ccc(C(C)C)cc2[nH]1 | CCc1nc2ccc(C(C)C)[c]c2[nH]1 + [H] | 112.8 |
| vinyl | C=Cc1ccc2nc(CC)[nH]c2c1 | C=Cc1[c]c2[nH]c(CC)nc2cc1 + [H] | 113.0 |
| methylthio | CCc1nc2ccc(SC)cc2[nH]1 | CCc1nc2ccc(SC)[c]c2[nH]1 + [H] | 113.1 |
| methyl | CCc1nc2ccc(C)cc2[nH]1 | CCc1nc2ccc(C)[c]c2[nH]1 + [H] | 113.2 |
| ethyl | CCc1ccc2nc(CC)[nH]c2c1 | CCc1[c]c2[nH]c(CC)nc2cc1 + [H] | 113.2 |
| H | CCc1nc2ccccc2[nH]1 | CCc1nc2ccc[c]c2[nH]1 + [H] | 113.3 |
| acetyl | CCc1nc2ccc(C(C)=O)cc2[nH]1 | CCc1nc2ccc(C(C)=O)[c]c2[nH]1 + [H] | 113.3 |
| phenyl | CCc1nc2ccc(-c3ccccc3)cc2[nH]1 | CCc1nc2ccc(-c3ccccc3)[c]c2[nH]1 + [H] | 113.3 |
| benzyl | CCc1nc2ccc(Cc3ccccc3)cc2[nH]1 | CCc1nc2ccc(Cc3ccccc3)[c]c2[nH]1 + [H] | 113.3 |
| aminomethyl | CCc1nc2ccc(CN)cc2[nH]1 | CCc1nc2ccc(CN)[c]c2[nH]1 + [H] | 113.4 |
| methoxy | CCc1nc2ccc(OC)cc2[nH]1 | CCc1nc2ccc(OC)[c]c2[nH]1 + [H] | 113.4 |
| cyclopropyl | CCc1nc2ccc(C3CC3)cc2[nH]1 | CCc1nc2ccc(C3CC3)[c]c2[nH]1 + [H] | 113.5 |
| mercapto | CCc1nc2ccc(S)cc2[nH]1 | CCc1nc2ccc(S)[c]c2[nH]1 + [H] | 113.5 |
| acetamido | CCc1nc2ccc(NC(C)=O)cc2[nH]1 | CCc1nc2ccc(NC(C)=O)[c]c2[nH]1 + [H] | 113.8 |
| acetoxy | CCc1nc2ccc(OC(C)=O)cc2[nH]1 | CCc1nc2ccc(OC(C)=O)[c]c2[nH]1 + [H] | 113.9 |
| hydroxymethyl | CCc1nc2ccc(CO)cc2[nH]1 | CCc1nc2ccc(CO)[c]c2[nH]1 + [H] | 113.9 |
| amino | CCc1nc2ccc(N)cc2[nH]1 | CCc1nc2ccc(N)[c]c2[nH]1 + [H] | 114.0 |
| formyl | CCc1nc2ccc(C=O)cc2[nH]1 | CCc1nc2ccc(C=O)[c]c2[nH]1 + [H] | 114.4 |
| hydroxy | CCc1nc2ccc(O)cc2[nH]1 | CCc1nc2ccc(O)[c]c2[nH]1 + [H] | 114.5 |
| bromo | CCc1nc2ccc(Br)cc2[nH]1 | CCc1nc2ccc(Br)[c]c2[nH]1 + [H] | 114.5 |
| ethynyl | C#Cc1ccc2nc(CC)[nH]c2c1 | C#Cc1[c]c2[nH]c(CC)nc2cc1 + [H] | 114.6 |
| carboxy | CCc1nc2ccc(C(=O)O)cc2[nH]1 | CCc1nc2ccc(C(=O)O)[c]c2[nH]1 + [H] | 114.6 |
| methoxycarbonyl | CCc1nc2ccc(C(=O)OC)cc2[nH]1 | CCc1nc2ccc(C(=O)OC)[c]c2[nH]1 + [H] | 114.6 |
| trifluoromethyl | CCc1nc2ccc(C(F)(F)F)cc2[nH]1 | CCc1nc2ccc(C(F)(F)F)[c]c2[nH]1 + [H] | 114.8 |
| cyano | CCc1nc2ccc(C#N)cc2[nH]1 | CCc1nc2ccc(C#N)[c]c2[nH]1 + [H] | 115.0 |
| chloro | CCc1nc2ccc(Cl)cc2[nH]1 | CCc1nc2ccc(Cl)[c]c2[nH]1 + [H] | 115.0 |
| methylsulfonyl | CCc1nc2ccc(S(C)(=O)=O)cc2[nH]1 | CCc1nc2ccc(S(C)(=O)=O)[c]c2[nH]1 + [H] | 115.3 |
| fluoro | CCc1nc2ccc(F)cc2[nH]1 | CCc1nc2ccc(F)[c]c2[nH]1 + [H] | 115.9 |
| nitro | CCc1nc2ccc([N+](=O)[O-])cc2[nH]1 | CCc1nc2ccc([N+](=O)[O-])[c]c2[nH]1 + [H] | 116.0 |

| substituent | molecule | product | bond dissociation enthalpy (kcal/mol) |
| --- | --- | --- | --- |
| dimethylamino | CC(=O)Oc1cccc(N(C)C)c1 | CC(=O)Oc1c[c]cc(N(C)C)c1 + [H] | 112.5 |
| tert-butyl | CC(=O)Oc1cccc(C(C)(C)C)c1 | CC(=O)Oc1c[c]cc(C(C)(C)C)c1 + [H] | 112.7 |
| methylthio | CSc1cccc(OC(C)=O)c1 | CSc1c[c]cc(OC(C)=O)c1 + [H] | 112.7 |
| benzyl | CC(=O)Oc1cccc(Cc2ccccc2)c1 | CC(=O)Oc1c[c]cc(Cc2ccccc2)c1 + [H] | 112.8 |
| isopropyl | CC(=O)Oc1cccc(C(C)C)c1 | CC(=O)Oc1c[c]cc(C(C)C)c1 + [H] | 112.8 |
| aminomethyl | CC(=O)Oc1cccc(CN)c1 | CC(=O)Oc1c[c]cc(CN)c1 + [H] | 112.8 |
| ethyl | CCc1cccc(OC(C)=O)c1 | CCc1c[c]cc(OC(C)=O)c1 + [H] | 112.8 |
| methyl | CC(=O)Oc1cccc(C)c1 | CC(=O)Oc1c[c]cc(C)c1 + [H] | 112.8 |
| cyclopropyl | CC(=O)Oc1cccc(C2CC2)c1 | CC(=O)Oc1c[c]cc(C2CC2)c1 + [H] | 112.8 |
| amino | CC(=O)Oc1cccc(N)c1 | CC(=O)Oc1c[c]cc(N)c1 + [H] | 112.8 |
| hydroxymethyl | CC(=O)Oc1cccc(CO)c1 | CC(=O)Oc1c[c]cc(CO)c1 + [H] | 112.9 |
| mercapto | CC(=O)Oc1cccc(S)c1 | CC(=O)Oc1c[c]cc(S)c1 + [H] | 112.9 |
| H | CC(=O)Oc1ccccc1 (phenyl acetate) | CC(=O)Oc1c[c]ccc1 + [H] | 112.9 |
| bromo | CC(=O)Oc1cccc(Br)c1 | CC(=O)Oc1c[c]cc(Br)c1 + [H] | 112.9 |
| phenyl | CC(=O)Oc1cccc(-c2ccccc2)c1 | CC(=O)Oc1c[c]cc(-c2ccccc2)c1 + [H] | 112.9 |
| methoxy | COc1cccc(OC(C)=O)c1 | COc1c[c]cc(OC(C)=O)c1 + [H] | 113.0 |
| acetyl | CC(=O)Oc1cccc(C(C)=O)c1 | CC(=O)Oc1c[c]cc(C(C)=O)c1 + [H] | 113.0 |
| vinyl | C=Cc1cccc(OC(C)=O)c1 | C=Cc1c[c]cc(OC(C)=O)c1 + [H] | 113.0 |
| acetamido | CC(=O)Nc1cccc(OC(C)=O)c1 | CC(=O)Nc1c[c]cc(OC(C)=O)c1 + [H] | 113.0 |
| hydroxy | CC(=O)Oc1cccc(O)c1 | CC(=O)Oc1c[c]cc(O)c1 + [H] | 113.1 |
| carbamoyl | CC(=O)Oc1cccc(C(N)=O)c1 | CC(=O)Oc1c[c]cc(C(N)=O)c1 + [H] | 113.1 |
| ethynyl | C#Cc1cccc(OC(C)=O)c1 | C#Cc1c[c]cc(OC(C)=O)c1 + [H] | 113.2 |
| methoxycarbonyl | COC(=O)c1cccc(OC(C)=O)c1 | COC(=O)c1c[c]cc(OC(C)=O)c1 + [H] | 113.2 |
| chloro | CC(=O)Oc1cccc(Cl)c1 | CC(=O)Oc1c[c]cc(Cl)c1 + [H] | 113.2 |
| fluoro | CC(=O)Oc1cccc(F)c1 | CC(=O)Oc1c[c]cc(F)c1 + [H] | 113.3 |
| formyl | CC(=O)Oc1cccc(C=O)c1 | CC(=O)Oc1c[c]cc(C=O)c1 + [H] | 113.3 |
| carboxy | CC(=O)Oc1cccc(C(=O)O)c1 | CC(=O)Oc1c[c]cc(C(=O)O)c1 + [H] | 113.3 |
| acetoxy | CC(=O)Oc1cccc(OC(C)=O)c1 | CC(=O)Oc1c[c]cc(OC(C)=O)c1 + [H] | 113.3 |
| methylsulfonyl | CC(=O)Oc1cccc(S(C)(=O)=O)c1 | CC(=O)Oc1c[c]cc(S(C)(=O)=O)c1 + [H] | 113.4 |
| cyano | CC(=O)Oc1cccc(C#N)c1 | CC(=O)Oc1c[c]cc(C#N)c1 + [H] | 113.5 |
| trifluoromethyl | CC(=O)Oc1cccc(C(F)(F)F)c1 | CC(=O)Oc1c[c]cc(C(F)(F)F)c1 + [H] | 113.6 |
| nitro | CC(=O)Oc1cccc([N+](=O)[O-])c1 | CC(=O)Oc1c[c]cc([N+](=O)[O-])c1 + [H] | 114.0 |